Calculated enthalpies of isomers (gas phase, 298.15 K)

C3H6O3S (±0.014 eV)

{"isomer": "CC(=O)O[C@H](O)S", "relative_enthalpy_ev": 0.000}
{"isomer": "CS(=O)(=O)/C=C\\O", "relative_enthalpy_ev": 1.036}
{"isomer": "C=COS(C)(=O)=O", "relative_enthalpy_ev": 1.252}

C15H22 (±0.03 eV)

{"isomer": "CC[C@H]1CCC[C@@H](Cc2ccccc2)C1", "relative_enthalpy_ev": 0.000}
{"isomer": "CC(C)[C@H]1CC[C@@H](Cc2ccccc2)C1", "relative_enthalpy_ev": 0.193}

C8H12N2O2 (±0.02 eV)

{"isomer": "CC(=O)O[C@H]1CCC[C@@H]1C=[N+]=[N-]", "relative_enthalpy_ev": 0.000}
{"isomer": "C=C[C@H](C#N)OC(=O)CN(C)C", "relative_enthalpy_ev": 0.203}
{"isomer": "N#CC[C@@H]1CC[C@@H]([N+](=O)[O-])CC1", "relative_enthalpy_ev": 1.071}
{"isomer": "C#C[C@H]1C[C@@H](N)CC[C@@H]1[N+](=O)[O-]", "relative_enthalpy_ev": 2.735}
{"isomer": "C#C[C@H]1CCC[C@@H](N[N+](=O)[O-])C1", "relative_enthalpy_ev": 3.257}

C7H13NO3 (±0.009 eV)

{"isomer": "CN(C)/C=C/[C@H](O)CC(=O)O", "relative_enthalpy_ev": 0.000}
{"isomer": "CN(C)/C=C\\[C@H](O)CC(=O)O", "relative_enthalpy_ev": 0.118}

C8H13NO2 (±0.009 eV)

{"isomer": "COC(=O)/C=C(\\CN)C1CC1", "relative_enthalpy_ev": 0.000}
{"isomer": "COC(=O)/C=C(/CN)C1CC1", "relative_enthalpy_ev": 0.007}

C9H9ClF2N8O3 (±0.014 eV)

{"isomer": "C[C@](/C(Cl)=N/O)(c1cn([C@@](N)(C=O)C(F)F)nn1)c1nnno1", "relative_enthalpy_ev": 0.000}
{"isomer": "C[C@](/C(Cl)=N/O)(c1cn([C@](N)(C=O)C(F)F)nn1)c1nnno1", "relative_enthalpy_ev": 0.055}
{"isomer": "C[C@](/C(Cl)=N\\O)(c1cn([C@@](N)(C=O)C(F)F)nn1)c1nnno1", "relative_enthalpy_ev": 0.177}
{"isomer": "C[C@](/C(Cl)=N\\O)(c1cn([C@](N)(C=O)C(F)F)nn1)c1nnno1", "relative_enthalpy_ev": 0.276}